Calculated electron affinities of radicals (isolated molecules, 298.15 K, ±1.9 kJ/mol):

{"radical": "CC(C)C[C](N)C#N", "anion": "CC(C)C[C-](N)C#N", "electron_affinity_kj_per_mol": 92.5}
{"radical": "CC(C)CC([NH])C#N", "anion": "CC(C)CC([NH-])C#N", "electron_affinity_kj_per_mol": 167.0}
{"radical": "N#C[CH]SCC1CC1", "anion": "N#C[CH-]SCC1CC1", "electron_affinity_kj_per_mol": 172.7}
{"radical": "C1=CC(C2CO2)=N[N]1", "anion": "c1cc(C2CO2)n[n-]1", "electron_affinity_kj_per_mol": 297.6}
{"radical": "O=C(O)[CH]C(=O)CCl", "anion": "O=C(O)[CH-]C(=O)CCl", "electron_affinity_kj_per_mol": 343.5}
{"radical": "[O]C(=O)CC(=O)CCl", "anion": "O=C([O-])CC(=O)CCl", "electron_affinity_kj_per_mol": 393.5}